Computed bonds broken and formed (isolated molecules, 298.15 K, bond dissociation enthalpies in kJ/mol, ±2 kJ/mol)

CCCNC(=O)OC + ClCl (chlorine) -> CCCNC(=O)OCCl + Cl (hydrogen chloride); broken C-H in CCCNC(=O)OC 414, Cl-Cl in ClCl (chlorine) 242; formed C-Cl in CCCNC(=O)OCCl 342, H-Cl in Cl (hydrogen chloride) 431; ΔH 656 - 773 = -117 kJ/mol